Enthalpies of homolysis of Cc1ccc(C2COC2=O)cc1 (computed, gas phase, 298.15 K, ±2 kJ/mol):

bond	radicals formed	enthalpy of homolysis (kJ/mol)
C-H	Cc1[c]cc(C2COC2=O)cc1 + [H] (hydrogen atom)	472
C-H	Cc1c[c]c(C2COC2=O)cc1 + [H] (hydrogen atom)	471
C-C	[CH3] (methyl radical) + O=C1OCC1c1cc[c]cc1	434
C-C	Cc1cc[c]cc1 + O=C1[CH]CO1	430
C-H	Cc1ccc(C2[CH]OC2=O)cc1 + [H] (hydrogen atom)	425
C-H	[CH2]c1ccc(C2COC2=O)cc1 + [H] (hydrogen atom)	375
C-H	Cc1ccc([C]2COC2=O)cc1 + [H] (hydrogen atom)	355